Bonds broken and formed, computed (gas phase, 298.15 K, bond dissociation enthalpies in kJ/mol, machine-learned potential, ±2 kJ/mol)

COCOCCC#N + OO (hydrogen peroxide) -> COCOO + N#CCCO; broken O-C in COCOCCC#N 361.3, O-O in OO (hydrogen peroxide) 209.5; formed O-O in COCOO 182.6, C-O in N#CCCO 400.0; ΔH 570.8 - 582.6 = -11.8 kJ/mol